Computed conformers of O=C(c1cccc2ncncc12)[C@@H]1NC[C@@H]2CCCN[C@@H]2O1 (gas phase, atoms numbered as in the SMILES, hydrogens last, ±0.004 eV)

conformer  shape                                                                   energy above the lowest (eV)
1          O1-C2-C3-C4 154°; O1-C2-C13-N14 30°                                     0.000
2          O1-C2-C3-C4 152°; O1-C2-C13-N14 25°                                     0.022
3          O1-C2-C3-C4 -36°; O1-C2-C13-N14 49°                                     0.057
4          O1-C2-C3-C4 -156°; O1-C2-C13-N14 0°                                     0.062
5          O1-C2-C3-C4 148°; O1-C2-C13-N14 110°; hydrogen bond N14-H···N20 2.27 Å  0.077